# Calculated bonds broken and formed (gas phase, 298.15 K, bond dissociation enthalpies in kcal/mol, ±0.4 kcal/mol)

C=CO (vinyl alcohol) + [H][H] (hydrogen) -> O (water) + C=C (ethylene)
Broken: O-C in C=CO (vinyl alcohol) 109.7, H-H in [H][H] (hydrogen) 104.1
Formed: O-H in O (water) 118.6, C-H in C=C (ethylene) 110.5
ΔH = 213.8 - 229.1 = -15.3 kcal/mol

CSC=CS + F (hydrogen fluoride) -> CF (fluoromethane) + SC=CS
Broken: C-S in CSC=CS 61.2, F-H in F (hydrogen fluoride) 136.3
Formed: C-F in CF (fluoromethane) 110.3, S-H in SC=CS 74.1
ΔH = 197.5 - 184.4 = 13.1 kcal/mol

CC#CC(N)CN + [H][H] (hydrogen) -> C#CC(N)CN + C (methane)
Broken: C-C in CC#CC(N)CN 124.9, H-H in [H][H] (hydrogen) 104.1
Formed: C-H in C#CC(N)CN 132.9, C-H in C (methane) 104.7
ΔH = 229.0 - 237.6 = -8.6 kcal/mol

CSNC(=O)NCCl + C (methane) -> CCCl (chloroethane) + CSNC(N)=O
Broken: C-N in CSNC(=O)NCCl 94.1, C-H in C (methane) 104.7
Formed: C-C in CCCl (chloroethane) 89.2, N-H in CSNC(N)=O 111.1
ΔH = 198.8 - 200.3 = -1.5 kcal/mol

CSCC=CCC(C)C + S (hydrogen sulfide) -> CSCC=CS + CC(C)C (isobutane)
Broken: C-C in CSCC=CCC(C)C 101.7, S-H in S (hydrogen sulfide) 90.9
Formed: C-S in CSCC=CS 87.1, C-H in CC(C)C (isobutane) 101.8
ΔH = 192.6 - 188.9 = 3.7 kcal/mol